**Computed geometry and vibrations of CCO[C@H]1[C@@H](O)CCC[C@H]2CCC[C@]21S, C12H22O2S (isolated molecules, Å, at the energy minimum)**

37
CCO[C@H]1[C@@H](O)CCC[C@H]2CCC[C@]21S
H 2.574 -2.239 1.887
H -0.188 -2.778 -1.974
H -0.345 -0.492 -2.980
H -3.541 1.074 -0.640
H -2.266 1.371 -2.983
C -0.963 -0.607 2.425
H 1.380 -1.191 -1.001
C -0.683 -0.725 -0.826
C -2.474 0.968 -0.836
H 0.416 -2.507 0.914
H -0.751 1.237 1.328
O 1.153 0.606 -0.030
H -1.999 1.928 -0.617
C -1.477 0.429 1.427
C 0.531 -0.885 2.315
C 0.738 -0.736 -0.237
H -0.058 0.960 -2.006
C -2.149 0.559 -2.267
H 3.187 0.272 -0.125
C -1.835 -0.116 0.049
H -1.161 -0.248 3.437
C 2.428 0.909 -0.581
H 3.674 2.646 -0.736
C 2.706 2.369 -0.322
H 2.415 0.704 -1.658
C -0.707 0.091 -2.134
H -2.785 -0.269 -2.582
O 2.365 -1.822 1.049
H 1.940 2.992 -0.781
H 1.090 0.046 2.414
H 2.717 2.570 0.748
C 0.956 -1.564 1.027
H -2.578 -0.904 0.208
H -2.393 0.874 1.824
H -1.526 -1.539 2.313
S -1.220 -2.442 -1.187
H 0.831 -1.538 3.141

Harmonic vibrations (cm^-1): 28, 51, 57, 92, 154, 164, 193, 217, 234, 240, 249, 264, 280, 286, 318, 333, 338, 368, 380, 429, 441, 471, 517, 552, 628, 636, 749, 773, 823, 839, 869, 878, 892, 899, 918, 931, 952, 967, 988, 1024, 1034, 1041, 1066, 1076, 1104, 1110, 1126, 1136, 1145, 1154, 1176, 1189, 1197, 1216, 1237, 1248, 1268, 1274, 1293, 1305, 1309, 1333, 1336, 1352, 1357, 1360, 1372, 1386, 1394, 1406, 1410, 1423, 1439, 1451, 1483, 1485, 1491, 1493, 1496, 1498, 1509, 1511, 1538, 2678, 2991, 2999, 3003, 3012, 3019, 3026, 3030, 3045, 3046, 3048, 3054, 3069, 3069, 3084, 3089, 3096, 3100, 3112, 3127, 3130, 3836
Zero-point energy: 206.3 kcal/mol
Entropy at 298.15 K (vibrations below 60 cm^-1 counted as 60): 521.1 J/(mol K)
Rotational constants (GHz): 0.632, 0.480, 0.416